## Reaction enthalpies from bond strengths, computed (gas phase, 298.15 K, bond dissociation enthalpies in kcal/mol, machine-learned potential, ±0.5 kcal/mol)

C=CC=CC(=O)CN + BrBr -> C=CC=CBr + NCC(=O)Br: ΔH -7.7 kcal/mol
  broken: C-C in C=CC=CC(=O)CN 97.2, Br-Br in BrBr 46.0
  formed: C-Br in C=CC=CBr 81.2, C-Br in NCC(=O)Br 69.7